**Bond lengths and angles (calculated, gas phase, atoms numbered as in the SMILES, hydrogens last)**

**O=C[C@@]1(Oc2cnn[nH]2)CCCS1**

bond,length (Å)
O1=C2,1.205
C2-C3,1.518
C3-O4,1.425
O4-C5,1.353
C5:C6,1.369
C6:N7,1.360
N7:N8,1.305
N8:N9,1.340
C3-C10,1.525
C10-C11,1.522
C11-C12,1.521
C12-S13,1.827
S13-C3,1.819
N9:C5,1.350

angle,value (degrees)
O1-C2-C3,124.9
C2-C3-O4,112.3
C2-C3-C10,111.2
C2-C3-S13,106.8
O4-C3-C10,106.1
O4-C3-S13,114.6
C10-C3-S13,105.6
C3-O4-C5,118.6
O4-C5-C6,131.2
O4-C5-N9,124.0
C6-C5-N9,104.6
C5-C6-N7,108.1
C6-N7-N8,109.2
N7-N8-N9,107.3

**O=CC1(S(=O)(=O)CC(F)F)CCC1**

bond,length (Å)
O1=C2,1.205
C2-C3,1.513
C3-S4,1.780
S4=O5,1.434
S4=O6,1.434
S4-C7,1.785
C7-C8,1.508
C8-F9,1.357
C8-F10,1.356
C3-C11,1.562
C11-C12,1.544
C12-C13,1.544
C13-C3,1.539

angle,value (degrees)
O1-C2-C3,123.2
C2-C3-S4,110.1
C2-C3-C11,109.6
C2-C3-C13,115.1
S4-C3-C11,110.6
S4-C3-C13,120.1
C11-C3-C13,89.0
C3-S4-O5,108.7
C3-S4-O6,106.3
C3-S4-C7,107.2
O5-S4-O6,120.5
O5-S4-C7,107.2
O6-S4-C7,106.2
S4-C7-C8,114.0

**O=C[C@@]1(S(=O)(=O)c2nc[nH]n2)CCCCC[C@H]1CCCO**

bond,length (Å)
O1=C2,1.207
C2-C3,1.522
C3-S4,1.831
S4=O5,1.429
S4=O6,1.432
S4-C7,1.762
C7:N8,1.358
N8:C9,1.318
C9:N10,1.343
N10:N11,1.342
C3-C12,1.558
C12-C13,1.531
C13-C14,1.526
C14-C15,1.528
C15-C16,1.528
C16-C17,1.538
C17-C18,1.544
C18-C19,1.524
C19-C20,1.518
C20-O21,1.429
C17-C3,1.548
N11:C7,1.321

angle,value (degrees)
O1-C2-C3,122.8
C2-C3-S4,108.5
C2-C3-C12,105.3
C2-C3-C17,114.7
S4-C3-C12,100.8
S4-C3-C17,110.1
C12-C3-C17,116.4
C3-S4-O5,108.1
C3-S4-O6,107.6
C3-S4-C7,105.2
O5-S4-O6,121.0
O5-S4-C7,107.6
O6-S4-C7,106.4
S4-C7-N8,121.8

**O=C[C@@]12C[C@H](CCCC3CCOCC3)SC[C@@H]1CCCS2**

bond,length (Å)
O1=C2,1.206
C2-C3,1.522
C3-C4,1.526
C4-C5,1.526
C5-C6,1.523
C6-C7,1.528
C7-C8,1.528
C8-C9,1.525
C9-C10,1.527
C10-C11,1.520
C11-O12,1.415
O12-C13,1.417
C13-C14,1.518
C5-S15,1.815
S15-C16,1.806
C16-C17,1.532
C17-C18,1.527
C18-C19,1.521
C19-C20,1.517
C20-S21,1.807
C17-C3,1.542
S21-C3,1.836
C14-C9,1.527

angle,value (degrees)
O1-C2-C3,124.7
C2-C3-C4,111.5
C2-C3-C17,107.9
C2-C3-S21,100.4
C4-C3-C17,114.5
C4-C3-S21,110.9
C17-C3-S21,110.8
C3-C4-C5,114.5
C4-C5-C6,110.7
C4-C5-S15,111.4
C6-C5-S15,109.5
C5-C6-C7,114.7
C6-C7-C8,114.2
C7-C8-C9,115.2